Tautomers (computed, gas phase, 298.15 K, from a machine-learned potential, ±0.4 kcal/mol)

| tautomer A | tautomer B | ΔH (A to B) (kcal/mol) | ΔG (A to B) (kcal/mol) | B at equilibrium (%) |
| --- | --- | --- | --- | --- |
| CC(O)=Nc1cnn(C(F)(F)F)c1 | CC(=O)Nc1cnn(C(F)(F)F)c1 | -11.2 | -11.9 | >99 |
| C=C(O)Nc1cnn(C(F)(F)F)c1 | CC(=O)Nc1cnn(C(F)(F)F)c1 | -25.8 | -26.0 | >99 |
| C=Cc1cc(N)n[nH]1 | C=Cc1cc(N)[nH]n1 | 1.7 | 1.7 | 5 |
| CC=C1CC(=N)N=N1 | C=Cc1cc(N)[nH]n1 | -18.3 | -18.3 | >99 |
| C=CC1=NN=C(N)C1 | C=Cc1cc(N)[nH]n1 | -10.6 | -11.0 | >99 |
| CC=C1C=C(N)N=N1 | C=Cc1cc(N)[nH]n1 | -14.4 | -14.4 | >99 |